Computed bond lengths and angles (isolated molecules, atoms numbered as in the SMILES, hydrogens last):

OB(O)C1=CCC[C@H]1C(F)F:

bond,length (Å)
O1-B2,1.362
B2-O3,1.364
B2-C4,1.563
C4=C5,1.342
C5-C6,1.502
C6-C7,1.537
C7-C8,1.542
C8-C9,1.508
C9-F10,1.373
C9-F11,1.358
C8-C4,1.524
O1-H12,0.959
O3-H13,0.960
C5-H14,1.081
C6-H15,1.094
C6-H16,1.089
C7-H17,1.088
C7-H18,1.088
C8-H19,1.092
C9-H20,1.090

angle,value (degrees)
O1-B2-O3,118.1
O1-B2-C4,124.3
O3-B2-C4,117.5
B2-C4-C5,123.3
B2-C4-C8,127.3
C5-C4-C8,109.4
C4-C5-C6,113.5
C5-C6-C7,102.6
C6-C7-C8,105.3
C7-C8-C9,110.7
C7-C8-C4,103.6
C9-C8-C4,111.6
C8-C9-F10,110.4
C8-C9-F11,110.7

OB(O)C1=CCC[C@H]1S:

bond,length (Å)
O1-B2,1.363
B2-O3,1.362
B2-C4,1.561
C4=C5,1.342
C5-C6,1.503
C6-C7,1.536
C7-C8,1.539
C8-S9,1.835
C8-C4,1.513
O1-H10,0.964
O3-H11,0.960
C5-H12,1.082
C6-H13,1.093
C6-H14,1.090
C7-H15,1.091
C7-H16,1.087
C8-H17,1.091
S9-H18,1.339

angle,value (degrees)
O1-B2-O3,118.9
O1-B2-C4,122.3
O3-B2-C4,118.8
B2-C4-C5,125.6
B2-C4-C8,124.6
C5-C4-C8,109.5
C4-C5-C6,113.3
C5-C6-C7,102.7
C6-C7-C8,105.1
C7-C8-S9,114.8
C7-C8-C4,104.3
S9-C8-C4,111.2